# Computed tautomers (isolated molecules, 298.15 K, ±0.6 kcal/mol)

tautomer A: tautomer B; ΔH (A to B) (kcal/mol); ΔG (A to B) (kcal/mol); B at equilibrium (%)
- COC(O)=C1CCCC(O)N1: COC(=O)C1CCCC(O)N1; -25.8; -24.6; >99
- COC(O)=C1CCCC(OC(C)=O)N1: COC(=O)C1CCCC(OC(C)=O)N1; -27.3; -25.5; >99
- C=C(O)OC1CCCC(C(=O)OC)N1: COC(=O)C1CCCC(OC(C)=O)N1; -27.6; -27.2; >99
- C=C(O)OC1CCCC(=C(O)OC)N1: COC(=O)C1CCCC(OC(C)=O)N1; -53.5; -53.0; >99
- COC(O)=C1CCCC(S(C)(=O)=O)N1: COC(=O)C1CCCC(S(C)(=O)=O)N1; -23.3; -22.9; >99